## Enthalpies of isomers of C5H5NOS (calculated, isolated molecules, 298.15 K, from a machine-learned potential, ±1.5 kJ/mol)

isomer: enthalpy above the lowest of these (kJ/mol)
- Oc1cccc(S)n1: 0.0
- Oc1ccc(S)cn1: 13.6
- Oc1ccncc1S: 29.4
- Oc1cnccc1S: 43.3